## Computed conformers (gas phase, atoms numbered as in the SMILES, hydrogens last, machine-learned potential, ±0.1 kcal/mol)

### COCc1ccc(Oc2ccccc2)cc1

{"conformer": "1", "shape": "C1-O2-C3-C4 67°; O2-C3-C4-C5 53°; C6-C7-O8-C9 42°; C7-O8-C9-C10 -143°", "relative_energy_kcal_per_mol": 0.00}
{"conformer": "2", "shape": "C1-O2-C3-C4 68°; O2-C3-C4-C5 44°; C6-C7-O8-C9 141°; C7-O8-C9-C10 143°", "relative_energy_kcal_per_mol": 0.04}
{"conformer": "3", "shape": "C1-O2-C3-C4 -66°; O2-C3-C4-C5 125°; C6-C7-O8-C9 -39°; C7-O8-C9-C10 141°", "relative_energy_kcal_per_mol": 0.05}
{"conformer": "4", "shape": "C1-O2-C3-C4 -68°; O2-C3-C4-C5 -47°; C6-C7-O8-C9 6°; C7-O8-C9-C10 86°", "relative_energy_kcal_per_mol": 0.27}
{"conformer": "5", "shape": "C1-O2-C3-C4 -177°; O2-C3-C4-C5 -148°; C6-C7-O8-C9 140°; C7-O8-C9-C10 -37°", "relative_energy_kcal_per_mol": 0.55}

### COCc1ccc(SC)cc1

{"conformer": "1", "shape": "C1-O2-C3-C4 -69°; O2-C3-C4-C5 -43°; C6-C7-S8-C9 1°", "relative_energy_kcal_per_mol": 0.00}
{"conformer": "2", "shape": "C1-O2-C3-C4 68°; O2-C3-C4-C5 46°; C6-C7-S8-C9 56°", "relative_energy_kcal_per_mol": 0.86}
{"conformer": "3", "shape": "C1-O2-C3-C4 -178°; O2-C3-C4-C5 -146°; C6-C7-S8-C9 126°", "relative_energy_kcal_per_mol": 1.36}
{"conformer": "4", "shape": "C1-O2-C3-C4 177°; O2-C3-C4-C5 158°; C6-C7-S8-C9 55°", "relative_energy_kcal_per_mol": 1.40}
{"conformer": "5", "shape": "C1-O2-C3-C4 177°; O2-C3-C4-C5 148°; C6-C7-S8-C9 124°", "relative_energy_kcal_per_mol": 1.44}

### COCc1ccc([Si](C)(C)C)cc1

{"conformer": "1", "shape": "C1-O2-C3-C4 -68°; O2-C3-C4-C5 134°; C6-C7-Si8-C9 60°", "relative_energy_kcal_per_mol": 0.00}
{"conformer": "2", "shape": "C1-O2-C3-C4 68°; O2-C3-C4-C5 -139°; C6-C7-Si8-C9 -13°", "relative_energy_kcal_per_mol": 0.03}
{"conformer": "3", "shape": "C1-O2-C3-C4 179°; O2-C3-C4-C5 -14°; C6-C7-Si8-C9 -6°", "relative_energy_kcal_per_mol": 0.49}

### COOc1ccc(C(=O)OC)cc1

{"conformer": "1", "shape": "C1-O2-O3-C4 -102°; O2-O3-C4-C5 177°; C6-C7-C8-O9 -180°; C7-C8-O10-C11 180°", "relative_energy_kcal_per_mol": 0.00}
{"conformer": "2", "shape": "C1-O2-O3-C4 -104°; O2-O3-C4-C5 -3°; C6-C7-C8-O9 -180°; C7-C8-O10-C11 -180°", "relative_energy_kcal_per_mol": 0.01}

### COP(=O)(OC)Oc1ccc(O)cc1

{"conformer": "1", "shape": "C1-O2-P3-O4 43°; O2-P3-O5-C6 -89°; O2-P3-O7-C8 -178°; P3-O7-C8-C9 122°; C10-C11-O12-H23 -179°", "relative_energy_kcal_per_mol": 0.00}
{"conformer": "2", "shape": "C1-O2-P3-O4 28°; O2-P3-O5-C6 -83°; O2-P3-O7-C8 60°; P3-O7-C8-C9 -114°; C10-C11-O12-H23 180°", "relative_energy_kcal_per_mol": 0.49}
{"conformer": "3", "shape": "C1-O2-P3-O4 47°; O2-P3-O5-C6 57°; O2-P3-O7-C8 -174°; P3-O7-C8-C9 149°; C10-C11-O12-H23 180°", "relative_energy_kcal_per_mol": 0.65}
{"conformer": "4", "shape": "C1-O2-P3-O4 11°; O2-P3-O5-C6 -178°; O2-P3-O7-C8 68°; P3-O7-C8-C9 62°; C10-C11-O12-H23 0°", "relative_energy_kcal_per_mol": 0.67}
{"conformer": "5", "shape": "C1-O2-P3-O4 25°; O2-P3-O5-C6 51°; O2-P3-O7-C8 62°; P3-O7-C8-C9 65°; C10-C11-O12-H23 0°", "relative_energy_kcal_per_mol": 0.68}

### COc1ccc(-c2ccc(B(O)O)cc2)cc1

{"conformer": "1", "shape": "C1-O2-C3-C4 -1°; C5-C6-C7-C8 -142°; C9-C10-B11-O12 6°; C10-B11-O12-H25 1°; C10-B11-O13-H26 -180°", "relative_energy_kcal_per_mol": 0.00}
{"conformer": "2", "shape": "C1-O2-C3-C4 180°; C5-C6-C7-C8 143°; C9-C10-B11-O12 173°; C10-B11-O12-H25 179°; C10-B11-O13-H26 -2°", "relative_energy_kcal_per_mol": 0.01}
{"conformer": "3", "shape": "C1-O2-C3-C4 1°; C5-C6-C7-C8 38°; C9-C10-B11-O12 -180°; C10-B11-O12-H25 180°; C10-B11-O13-H26 -180°", "relative_energy_kcal_per_mol": 2.08}
{"conformer": "4", "shape": "C1-O2-C3-C4 -179°; C5-C6-C7-C8 -37°; C9-C10-B11-O12 26°; C10-B11-O12-H25 5°; C10-B11-O13-H26 5°", "relative_energy_kcal_per_mol": 2.51}